# Bonds broken and formed (computed, isolated molecules, 298.15 K, bond dissociation enthalpies in kJ/mol, machine-learned potential, ±2 kJ/mol)

CC1CC(=O)N(C=O)C1 + Br → CBr + O=CN1CCCC1=O
Broken: C-C in CC1CC(=O)N(C=O)C1 370, Br-H in Br 365
Formed: C-Br in CBr 294, C-H in O=CN1CCCC1=O 411
ΔH = 735 - 705 = 30 kJ/mol